# Reaction thermochemistry (calculated, isolated molecules, 298.15 K, ±0.03 eV)

reaction: type; reaction enthalpy (eV); Gibbs energy of reaction (eV); log10 K
CSC1c2nncnc2C1OC(C)CCl + Cl -> CSC1c2nncnc2C1OC(C)C + ClCl: reverse of the chlorination of a saturated carbon; 1.193; 1.183; -20.0
CC(=O)CC(O)C(O)c1ccc(N)c([N+](=O)[O-])c1 + O -> CC(=O)CC(O)C(O)c1ccc(N)cc1 + O[N+](=O)[O-]: reverse of the nitration of the aromatic ring with nitric acid; 1.380; 1.253; -21.2
ClC1OC1c1ccccn1 + Cl -> c1ccc(C2CO2)nc1 + ClCl: reverse of the chlorination of a saturated carbon; 1.303; 1.271; -21.5
CCC(C)(C)OC(=O)CCl + Cl -> CCC(C)(C)OC(C)=O + ClCl: reverse of the chlorination of a saturated carbon; 1.019; 0.975; -16.5